Calculated reaction energies (gas phase, 298.15 K, machine-learned potential, ±3 kJ/mol)

reaction	type	reaction enthalpy (kJ/mol)	Gibbs energy of reaction (kJ/mol)	log10 K
CC(=O)NN1CCOC(OC(C)=O)C1 + O -> CC(=O)NN1CCOC(O)C1 + CC(=O)O	hydrolysis of the C(=O)-O bond	4	-2	0.4
CC(=O)NN1CCOC(OC(C)=O)C1 + ClCl -> CC(=O)NN1CCOC(OC(=O)CCl)C1 + Cl	chlorination of a saturated carbon	-94	-90	15.8